Computed deprotonation enthalpies of Cc1ccc2nc(C(F)(F)F)[nH]c2c1 (gas phase, 298.15 K, ±2 kJ/mol):

ion formed	atom	deprotonation enthalpy (kJ/mol)
Cc1ccc2nc(C(F)(F)F)[n-]c2c1	N	1379